# Car of single atoms of Ca and F, Ca13F12, calculated

Start (Å):
Ca -8.71 -0.01 0.00
Ca -6.17 -0.02 -0.16
Ca -3.54 -0.01 -0.07
Ca -1.04 0.06 -0.03
F 4.10 0.06 0.04
Ca 6.72 -0.09 0.05
F 8.71 0.53 -0.05
Ca 8.86 3.13 -0.04
F 6.62 3.46 -0.01
F 4.35 3.87 -0.07
Ca 3.04 6.18 0.04
F 1.05 7.04 -0.04
F -1.56 6.98 0.09
Ca -3.75 6.45 -0.13
F -4.84 4.19 -0.07
Ca -7.06 3.43 -0.02
F -8.73 2.58 -0.06
Ca -2.82 -2.71 0.07
F -7.72 -2.62 -0.05
Ca -6.53 -4.72 -0.11
F -4.00 -4.80 0.05
Ca 7.76 -2.56 0.03
F 2.72 -2.61 -0.02
F 4.04 -4.84 -0.02
Ca 6.51 -4.78 0.07

Relaxed: Ca13F12
Energy released: 3488 kJ/mol, ±2%

Relaxed positions (Å):
Ca (-8.74, 0.83, -0.09); Ca (-5.04, 0.70, 0.63); Ca (-1.37, 2.48, -0.35); Ca (1.91, 0.20, 0.52); F (3.55, 1.27, 1.36); Ca (4.96, 1.52, -0.25); F (6.48, 3.08, -0.13); Ca (5.82, 4.81, -1.14); F (4.15, 3.43, -1.45); F (2.98, 0.94, -1.29); Ca (2.23, 2.72, -2.39); F (2.19, 3.06, -4.35); F (-2.07, 4.25, 0.63); Ca (-4.05, 4.13, 1.39); F (-5.58, 2.52, 1.81); Ca (-7.40, 3.81, 2.05); F (-8.86, 2.58, 1.09); Ca (0.96, -3.32, 0.27); F (-3.98, -1.02, 1.28); Ca (-1.89, -1.26, 0.90); F (-1.17, -3.16, 0.24); Ca (4.79, -2.22, -0.71); F (2.66, -1.91, -0.05); F (1.83, -5.26, 0.18); Ca (3.62, -6.02, -0.66)

Heated to 2200 K, 1.5 ps at each temperature: Ca12F12 and Ca

* * *

# Snake of single atoms of S, S12

Start (Å):
S -0.05 0.03 -0.06
S 1.08 1.69 -0.02
S 2.84 2.86 0.01
S 4.37 1.42 0.09
S 5.56 -0.39 -0.07
S 6.77 -2.14 0.08
S 8.36 -2.76 0.06
S 9.87 -1.28 0.04
S 11.03 0.48 -0.05
S 12.21 2.24 -0.08
S 14.01 2.58 0.03
S 15.36 0.98 0.02

Relaxed: 3 S4
Energy released: 180 kcal/mol, ±2%

Relaxed positions (Å):
S (1.70, 0.64, 0.10); S (1.49, 2.53, 0.08); S (3.52, 3.27, 0.15); S (4.57, 1.69, 0.20); S (6.30, -1.34, -0.05); S (6.31, -3.23, 0.06); S (8.39, -3.75, 0.07); S (9.28, -2.08, -0.04); S (11.01, 0.94, -0.20); S (11.31, 2.81, -0.19); S (13.45, 3.01, -0.09); S (14.08, 1.22, -0.05)

Heated to 2200 K, 1.5 ps at each temperature: 2 S4 and 2 S2

* * *

# Spider of single atoms of Be and O, Be19O20

Start (Å):
Be 1.76 -0.02 -0.05
Be 1.01 1.29 0.01
O -0.36 1.38 -0.02
O -1.30 0.64 -0.05
O -1.33 -0.66 0.07
O -0.39 -1.44 -0.03
Be 0.93 -1.28 -0.04
O 2.66 1.21 0.70
O 3.96 1.62 1.18
O 4.79 2.01 0.14
Be 5.72 2.45 -0.99
Be 1.12 2.76 0.67
Be 1.60 3.91 1.26
Be 2.00 4.82 0.01
O 2.35 5.62 -1.06
O -1.14 2.71 0.79
Be -1.77 3.84 1.22
O -2.08 4.84 0.10
O -2.40 5.65 -1.13
O -2.76 1.05 0.70
O -3.92 1.46 1.29
Be -4.84 1.98 0.20
Be -5.79 2.33 -0.95
Be -2.82 -1.09 0.64
Be -3.89 -1.59 1.18
Be -4.79 -2.00 0.00
O -5.78 -2.38 -1.02
Be -1.11 -2.76 0.67
Be -1.50 -3.91 1.22
Be -2.05 -4.81 0.09
O -2.38 -5.77 -1.00
Be 1.14 -2.68 0.74
O 1.74 -3.81 1.20
O 2.00 -4.81 0.06
O 2.44 -5.62 -1.02
O 2.72 -1.15 0.80
Be 4.04 -1.52 1.17
Be 4.84 -2.00 0.13
O 5.71 -2.28 -1.07

Relaxed: Be19O18 and O2 (oxygen)
Energy released: 123.7 eV, ±2%

Relaxed positions (Å):
Be (3.25, 0.04, -0.63); Be (1.12, 0.75, -1.85); O (-0.39, 1.25, -2.14); O (-1.57, 0.67, -1.57); O (-1.23, 0.41, -0.20); O (-0.15, -2.03, -0.30); Be (1.28, -1.62, -0.55); O (1.89, -0.38, -1.23); O (3.67, 1.56, -0.38); O (4.08, -1.01, 0.09); Be (4.70, 1.47, 0.69); Be (0.23, 2.65, -1.68); Be (1.24, 4.06, -0.17); Be (2.65, 2.63, -0.79); O (1.67, 2.19, -1.91); O (-0.14, 3.82, -0.74); Be (-1.49, 3.79, -0.06); O (-2.54, 4.04, 0.94); O (-2.61, 2.74, 0.09); O (-1.72, 1.12, 2.26); O (-3.42, -0.36, 3.98); Be (-2.47, 0.50, 3.31); Be (-4.18, 2.06, -0.08); Be (-2.29, 1.23, 0.90); Be (-3.96, -1.24, 3.00); Be (-3.82, -0.73, 0.83); O (-3.82, 0.74, 0.52); Be (-1.41, -1.24, -0.16); Be (-1.45, -3.83, 1.92); Be (-3.02, -2.56, 1.45); O (-2.82, -1.69, 0.20); Be (0.54, -3.11, 0.70); O (-0.08, -4.03, 1.65); O (1.04, -4.93, -1.74); O (1.57, -4.14, -2.49); O (2.03, -2.63, 0.36); Be (3.38, -2.20, 0.74); Be (4.96, -0.68, 1.31); O (5.44, 0.67, 1.59)

Heated to 2200 K, 1.5 ps at each temperature: Be19O17, O2 (oxygen) and O

* * *

# Spider of single atoms of C and F, C23F16

Start (Å):
C (1.49, 0.04, 0.08); F (0.82, 1.08, 0.05); F (-0.36, 1.33, -0.10); C (-1.12, 0.54, -0.02); C (-1.21, -0.58, 0.02); C (-0.30, -1.37, -0.13); F (0.81, -1.18, 0.07); F (2.56, 1.15, 0.61); C (3.70, 1.57, 1.33); F (4.55, 1.89, 0.12); C (5.30, 2.24, -1.00); F (1.04, 2.59, 0.71); C (1.64, 3.67, 1.18); C (1.86, 4.50, 0.05); C (2.07, 5.27, -0.92); C (-1.18, 2.46, 0.70); C (-1.47, 3.65, 1.18); C (-1.85, 4.50, 0.10); C (-2.21, 5.43, -0.85); C (-2.64, 0.90, 0.67); C (-3.69, 1.46, 1.08); C (-4.55, 1.80, 0.16); F (-5.43, 2.26, -0.99); F (-2.60, -1.13, 0.67); C (-3.70, -1.48, 1.06); C (-4.46, -1.96, 0.13); F (-5.36, -2.25, -1.05); F (-0.97, -2.52, 0.62); C (-1.46, -3.61, 1.21); F (-1.82, -4.67, 0.16); C (-2.13, -5.37, -1.04); F (1.16, -2.60, 0.58); C (1.63, -3.69, 1.17); C (1.83, -4.49, 0.07); F (2.29, -5.40, -0.95); F (2.71, -1.11, 0.70); F (3.65, -1.47, 1.18); C (4.64, -1.96, 0.09); F (5.37, -2.11, -0.98)

Relaxed: C13F4, C2F3, 2 C2F2, 4 CF and F
Energy released: 8746 kJ/mol, ±2%

Heated to 2200 K, 1.5 ps at each temperature: C14F5, C3F4, C2F3 and 2 C2F2